Geometry, computed (gas phase, Å, at the energy minimum):

33
C12H13N3O4S
H -1.2995 1.3479 0.6323
C -1.3102 1.2521 1.7186
H -1.9024 2.0723 2.1295
H 3.2200 -1.4904 0.0305
H 0.5517 2.2875 1.9662
H 1.5554 3.3847 -2.2806
C 0.9803 0.2334 1.7675
C 1.9360 0.1991 0.7738
C 1.7605 -1.8746 1.6205
H -1.6114 1.5508 -4.1810
H 2.2798 -3.7735 1.2711
C -2.3311 -1.1300 -1.8219
H 0.3117 -0.5026 -0.9441
C 0.2209 0.3549 -1.5952
C 0.1111 1.3344 2.2607
C 1.0714 1.4475 -1.4707
O -3.0423 -2.1566 -2.2824
H 0.1339 -1.3446 2.8572
N -0.0249 2.5594 -3.3031
H -2.2044 -0.4093 1.2890
O -1.6072 -0.6524 -2.8332
H 0.0725 1.3089 3.3517
C -0.7498 0.4191 -2.5769
H 2.1943 -3.4014 2.8635
C 2.4399 -1.1396 0.6839
O -1.8995 0.0143 2.0953
N 1.7727 -3.2388 1.9592
C -0.8525 1.5176 -3.4114
H -3.5642 -2.4805 -1.5408
C 0.9066 2.5207 -2.3539
N 0.8896 -1.0383 2.2682
S 2.3478 1.5471 -0.2511
O -2.3568 -0.7191 -0.6924

Structure: Nc1cc(Sc2cncc(OC(=O)O)c2)c(CCO)[nH]1

27
C11H12ClFO2
Cl -1.4987 -2.3977 0.5913
H -0.0606 -1.1651 -1.4593
H 3.9452 1.7865 0.9300
C 2.0705 -1.4776 0.0605
F 5.0930 -0.3899 1.7026
H -1.9596 -0.3909 1.7182
C 3.9242 -0.3471 1.0424
O -3.0487 1.6465 0.6641
C -1.1322 -0.7272 1.1034
H -5.0766 1.6830 -0.8989
C 2.1976 0.9170 -0.0023
H 0.2116 0.5329 -1.8293
H 1.5491 -2.3959 -0.1750
H 1.7834 1.8731 -0.2965
C -4.3009 1.0431 -1.3027
H -0.7338 1.1944 0.3496
O -2.1244 0.2854 -0.8710
C -3.1214 1.0491 -0.3792
H 3.7228 -2.4725 1.0409
C 3.4069 0.8840 0.6815
C 3.2812 -1.5331 0.7439
C 0.1838 -0.1984 -1.0210
C -0.9342 0.2073 -0.0726
H -4.6709 0.0255 -1.4101
C 1.5142 -0.2574 -0.3207
H -3.9979 1.3908 -2.2877
H -0.2235 -0.7659 1.6980

Structure: CC(=O)O[C@@H](CCl)Cc1ccc(F)cc1

23
C9H9F3OS
H 2.4519 -1.5267 -1.2947
O -2.5471 2.5088 0.4982
F 3.6631 -2.4538 0.6499
C 2.9530 -1.5693 1.3588
C 0.4243 -0.8266 -1.3416
H -3.3548 2.8067 0.0718
C 0.5729 -0.8116 1.4346
H 0.3685 -0.8236 -2.4221
H -0.6166 2.2098 0.0437
C -0.6873 -0.4333 -0.5947
F 2.7475 -2.1001 2.5689
C -1.9464 0.0105 -1.2740
F 3.7391 -0.4959 1.5359
H -1.3182 3.6270 -0.7624
H 0.6334 -0.8084 2.5131
C -1.5060 2.5998 -0.4450
C -0.6011 -0.4270 0.7958
C 1.5972 -1.2141 -0.7127
C 1.6683 -1.2058 0.6779
H -2.7883 -0.0171 -0.5859
H -2.1784 -0.6232 -2.1287
S -1.8185 1.6872 -1.9667
H -1.4565 -0.1133 1.3795

Structure: OCSCc1ccc(C(F)(F)F)cc1

28
C9H8BrClN6O2S
H -1.6017 1.6164 1.9571
H 0.7644 2.7708 -3.5576
N -1.6447 -1.8781 1.0271
C -1.5873 -0.5691 1.3539
C -0.5243 -2.7345 1.2090
O 0.3626 -2.7532 0.0461
Cl -1.1172 -4.4064 1.2411
O 0.0188 -0.8037 -1.1573
H -2.2311 -2.1151 0.2419
C 0.1393 1.4178 -2.1668
N 1.0997 1.9143 -3.1372
N -1.5656 2.9389 -1.2246
S 0.5605 3.1593 0.0689
Br 3.4631 -1.4326 0.8021
C 0.2558 -2.4164 2.4576
C -1.5721 0.5987 1.6533
H 1.9863 2.1035 -2.6860
C 1.9808 -0.8963 -0.1700
H 0.6645 -1.4096 2.3913
C 0.7579 0.2923 -1.4072
C -0.3503 2.4555 -1.1819
C 0.8157 -1.5649 -0.3371
H 1.0668 -3.1309 2.5550
N -1.7634 3.8679 -0.2551
H -0.7450 1.0482 -2.6837
N -0.7592 4.1041 0.4993
H -0.4029 -2.4774 3.3194
N 1.9283 0.3005 -0.8586

Structure: C#CN[C@@](C)(Cl)Oc1oc([C@H](N)c2nnns2)nc1Br

24
C8H14O2
C 1.1141 2.6893 0.1596
C -1.1785 -1.3581 -1.0963
H 1.3817 0.4759 -1.6354
H -1.3824 -2.0676 1.5160
H 0.7445 -2.6090 0.3528
H -2.1344 -0.8422 -1.2004
C -0.1931 0.7150 -0.1330
C 0.5338 1.1256 -1.4151
H -2.1262 -0.4769 1.3313
H 1.5482 -1.1995 1.0245
H 1.4809 0.9204 1.2557
H -0.1129 1.1764 -2.2859
C -1.1735 -1.0076 1.3680
C 0.9450 -1.5500 0.1874
H 1.5409 -1.4692 -0.7213
H -1.3819 -2.4185 -0.9448
H -1.1938 1.1568 -0.1736
O 1.0330 2.4505 -1.1742
H 0.0450 1.7952 1.7886
C -0.3796 -0.7953 0.0797
O 1.5348 3.7179 0.5993
H -0.6332 -1.2567 -2.0357
C 0.6072 1.4794 0.9155
H -0.6194 -0.6518 2.2372

Structure: CC(C)(C)[C@@H]1COC(=O)C1